# Vibrations, computed (gas phase, harmonic)

## C(#Cn1cccc1)c1cccc2c1NCC2, C14H12N2

Frequencies (harmonic, cm-1): 12, 35, 47, 115, 123, 165, 207, 269, 277, 326, 358, 415, 486, 517, 539, 544, 574, 585, 605, 609, 614, 696, 705, 734, 737, 762, 789, 853, 867, 881, 890, 897, 922, 952, 958, 975, 1004, 1058, 1071, 1075, 1087, 1090, 1108, 1177, 1192, 1212, 1228, 1247, 1284, 1291, 1317, 1338, 1344, 1360, 1392, 1436, 1445, 1483, 1493, 1510, 1530, 1540, 1574, 1649, 1654, 2321, 3005, 3042, 3112, 3118, 3182, 3193, 3210, 3253, 3264, 3280, 3286, 3582
Zero-point energy: 593 kJ/mol
Entropy at 298.15 K (vibrations below 60 cm^-1 counted as 60): 476.6 J/(mol K)
Rotational constants (GHz): 1.313, 0.240, 0.210

## O=S(=O)(N[C@H]1CN[C@](F)(Br)c2nnncc21)c1ccsn1, C9H8BrFN6O2S2

Frequencies (harmonic, cm-1): 16, 23, 35, 50, 74, 76, 95, 137, 165, 177, 190, 230, 278, 293, 306, 311, 333, 353, 379, 394, 418, 423, 486, 494, 519, 542, 557, 580, 605, 642, 669, 680, 691, 711, 768, 792, 827, 839, 844, 853, 878, 913, 922, 935, 951, 969, 990, 1012, 1083, 1095, 1109, 1127, 1138, 1173, 1215, 1222, 1227, 1263, 1289, 1297, 1336, 1345, 1371, 1395, 1403, 1421, 1424, 1458, 1490, 1507, 1508, 1594, 1616, 3015, 3108, 3138, 3187, 3244, 3261, 3561, 3566
Zero-point energy: 500 kJ/mol
Entropy at 298.15 K (vibrations below 60 cm^-1 counted as 60): 589.1 J/(mol K)
Rotational constants (GHz): 0.450, 0.120, 0.104

## COCC(=O)CO, C4H8O3

Frequencies (harmonic, cm-1): 41, 87, 139, 152, 229, 312, 358, 395, 478, 484, 657, 832, 860, 1022, 1079, 1122, 1160, 1189, 1218, 1240, 1243, 1272, 1321, 1398, 1461, 1476, 1484, 1495, 1502, 1518, 1775, 2994, 3004, 3031, 3033, 3062, 3064, 3153, 3727
Zero-point energy: 323 kJ/mol
Entropy at 298.15 K (vibrations below 60 cm^-1 counted as 60): 374.2 J/(mol K)
Rotational constants (GHz): 5.899, 1.423, 1.171

## C#CC/C=C(\C)C#N, C7H7N

Frequencies (harmonic, cm-1): 30, 79, 118, 164, 210, 285, 318, 353, 443, 500, 547, 600, 652, 663, 765, 880, 950, 962, 1003, 1069, 1105, 1193, 1262, 1322, 1390, 1429, 1474, 1489, 1502, 1704, 2181, 2273, 3045, 3053, 3114, 3117, 3161, 3180, 3463
Zero-point energy: 305 kJ/mol
Entropy at 298.15 K (vibrations below 60 cm^-1 counted as 60): 388.9 J/(mol K)
Rotational constants (GHz): 4.425, 0.988, 0.878